Electron affinities of radicals (computed, gas phase, 298.15 K, machine-learned potential, ±0.6 kcal/mol)

{"radical": "[CH2]C(=O)OC1CC(C(C)(C)C)OC1=O", "anion": "[CH2-]C(=O)OC1CC(C(C)(C)C)OC1=O", "electron_affinity_kcal_per_mol": 50.6}
{"radical": "CC(=O)O[C]1CC(C(C)(C)C)OC1=O", "anion": "CC(=O)O[C-]1CC(C(C)(C)C)OC1=O", "electron_affinity_kcal_per_mol": 46.8}
{"radical": "Cc1ccc([C](CC2CC2)C(=O)O)cc1", "anion": "Cc1ccc([C-](CC2CC2)C(=O)O)cc1", "electron_affinity_kcal_per_mol": 45.9}
{"radical": "Cc1ccc(C(CC2CC2)C([O])=O)cc1", "anion": "Cc1ccc(C(CC2CC2)C(=O)[O-])cc1", "electron_affinity_kcal_per_mol": 82.8}